Geometry and vibrations (calculated, isolated molecules, Å, at the energy minimum)

CN[C@H]1C[C@H](C(=O)OC)N[C@@H]1N, C7H15N3O2:

Vibrational wavenumbers, cm⁻¹: 40, 56, 98, 114, 135, 156, 189, 212, 221, 292, 323, 332, 374, 392, 412, 445, 525, 587, 612, 704, 760, 783, 825, 864, 866, 897, 976, 990, 1016, 1039, 1054, 1087, 1139, 1148, 1157, 1174, 1185, 1189, 1199, 1219, 1252, 1258, 1281, 1308, 1336, 1346, 1382, 1397, 1422, 1463, 1474, 1480, 1495, 1496, 1497, 1502, 1508, 1524, 1668, 1779, 3010, 3026, 3036, 3061, 3066, 3076, 3085, 3122, 3136, 3149, 3181, 3490, 3507, 3552, 3581
Zero-point energy: 6.431 eV
Entropy at 298.15 K (vibrations below 60 cm^-1 counted as 60): 466.4 J/(mol K)
Rotational constants (GHz): 1.648, 0.569, 0.528

27
CN[C@H]1C[C@H](C(=O)OC)N[C@@H]1N C7H15N3O2
H 0.920 1.894 -0.708
H 0.273 3.161 0.098
H -1.563 1.697 -0.926
O 0.245 0.301 -2.261
H 1.216 -1.927 -3.195
H -0.777 1.816 1.640
H 2.498 0.425 2.424
H -0.035 -1.316 -4.290
C 0.172 -2.014 -3.483
C -0.387 1.340 0.737
H -2.408 -0.738 -0.882
C -1.430 -0.335 -0.621
C -0.834 -1.044 0.595
H -0.296 -0.177 3.047
N 0.633 2.222 0.207
C -0.525 -0.522 -1.828
C 1.585 0.600 2.992
H 1.350 1.665 2.915
C 0.203 -0.045 1.096
H 1.781 0.352 4.034
N -1.523 1.037 -0.162
H -0.412 -2.019 0.369
N 0.540 -0.281 2.484
O -0.677 -1.741 -2.361
H 1.127 -0.155 0.519
H -1.618 -1.168 1.344
H -0.061 -3.029 -3.784

CN[C@H]1C[C@@H](C(=O)OC)N[C@H]1N, C7H15N3O2:

Vibrational wavenumbers, cm⁻¹: 42, 51, 83, 103, 143, 160, 194, 205, 220, 240, 266, 293, 338, 389, 417, 454, 560, 613, 658, 713, 774, 785, 826, 852, 868, 900, 961, 989, 1032, 1035, 1049, 1072, 1137, 1143, 1155, 1175, 1186, 1192, 1219, 1230, 1255, 1267, 1269, 1303, 1337, 1338, 1387, 1390, 1424, 1458, 1472, 1482, 1497, 1501, 1502, 1508, 1512, 1536, 1675, 1779, 2983, 3042, 3057, 3066, 3068, 3075, 3085, 3122, 3139, 3150, 3183, 3497, 3502, 3552, 3591
Zero-point energy: 6.430 eV
Entropy at 298.15 K (vibrations below 60 cm^-1 counted as 60): 471.2 J/(mol K)
Rotational constants (GHz): 2.113, 0.503, 0.469

27
CN[C@H]1C[C@@H](C(=O)OC)N[C@H]1N C7H15N3O2
C 1.965 0.656 -0.633
C -1.113 -1.023 0.245
N -0.850 1.088 1.492
H -3.363 -2.358 0.856
H 3.689 1.317 -3.260
H -0.201 -1.295 -1.730
H 2.543 2.437 -2.471
H -0.784 1.451 2.433
H -4.429 -0.970 0.662
H 4.023 1.955 -1.625
N -2.487 -0.696 -0.049
H -1.041 -2.101 0.408
H -0.450 0.376 -1.233
H -0.211 1.637 0.928
C 1.219 -0.584 -0.201
H -0.791 -0.770 2.399
H -3.219 -0.977 1.953
H 1.542 0.017 1.746
O 1.981 1.702 -0.027
C -0.166 -0.618 -0.882
C -0.469 -0.322 1.460
O 2.583 0.470 -1.804
C -3.415 -1.271 0.915
N 0.940 -0.614 1.236
H 1.813 -1.449 -0.495
C 3.253 1.628 -2.318
H -2.564 0.315 -0.003

C=C[C@@H]1C[C@](NC)(NN)C1, C7H15N3:

Vibrational wavenumbers, cm⁻¹: 50, 79, 89, 129, 201, 213, 268, 294, 315, 338, 342, 397, 428, 509, 546, 646, 679, 715, 777, 833, 839, 879, 928, 933, 975, 994, 1000, 1021, 1048, 1079, 1100, 1118, 1138, 1162, 1195, 1214, 1229, 1246, 1267, 1285, 1315, 1324, 1334, 1343, 1457, 1465, 1467, 1478, 1489, 1498, 1508, 1528, 1681, 1691, 2994, 3058, 3062, 3066, 3081, 3127, 3127, 3128, 3134, 3145, 3236, 3433, 3508, 3549, 3554
Zero-point energy: 6.092 eV
Entropy at 298.15 K (vibrations below 60 cm^-1 counted as 60): 430.3 J/(mol K)
Rotational constants (GHz): 2.532, 0.757, 0.663

25
C=C[C@@H]1C[C@](NC)(NN)C1 C7H15N3
H -1.842 -0.833 -0.082
C -2.197 -2.580 -1.995
N 2.088 2.286 -0.146
H -1.080 1.175 1.271
H 0.152 -1.494 1.229
C 0.513 0.496 0.191
H 1.341 2.748 0.368
H -0.086 1.557 3.342
H -3.070 -2.470 -1.364
H 0.174 0.515 -1.955
H -0.231 -2.006 -2.420
H 1.503 1.277 2.652
H 1.987 2.539 -1.120
C -0.414 0.530 -1.039
H 1.128 -1.554 -0.258
H 0.397 -0.085 2.885
N 1.888 0.874 -0.059
C -1.090 -1.873 -1.769
H 2.473 0.540 0.696
H -2.261 -3.284 -2.812
C 0.314 -1.041 0.253
C 0.458 0.972 2.603
N -0.074 1.267 1.281
C -0.924 -0.889 -0.669
H -1.148 1.333 -1.083